Deprotonation enthalpies of CC(=O)CC=[N+](C)[O-] (computed, isolated molecules, 298.15 K, ±1.9 kJ/mol)

{"ion_formed": "CC(=O)[CH-]C=[N+](C)[O-]", "atom": "C", "deprotonation_enthalpy_kj_per_mol": 1433.6}
{"ion_formed": "[CH2-]C(=O)CC=[N+](C)[O-]", "atom": "C", "deprotonation_enthalpy_kj_per_mol": 1506.9}